Calculated positions (Å), molecules relaxed and distorted. Atoms in the order of the SMILES, hydrogens last

# CP(C)[C@H]1CC[C@H](C(F)F)CC1

1.48 eV higher:
29
positions
C 1.72 2.23 1.99
P 0.54 0.78 2.33
C -0.87 1.73 2.88
C 0.09 0.45 0.60
C 1.32 -0.13 -0.18
C 1.01 -0.58 -1.62
C -0.19 -1.58 -1.59
C -0.63 -2.05 -3.00
F 0.47 -2.51 -3.71
F -1.54 -2.88 -3.02
C -1.41 -1.03 -0.84
C -1.05 -0.64 0.53
H 2.59 1.89 1.59
H 1.94 2.76 2.97
H 1.24 2.93 1.31
H -1.23 2.41 2.15
H -1.62 1.03 2.95
H -0.65 2.21 3.81
H -0.24 1.35 0.11
H 2.13 0.56 -0.28
H 1.75 -1.06 0.26
H 1.83 -0.95 -2.12
H 0.60 0.30 -2.13
H 0.16 -2.51 -1.15
H -0.96 -1.04 -3.62
H -1.89 -0.16 -1.36
H -2.17 -1.81 -0.86
H -0.75 -1.57 1.13
H -1.89 -0.14 1.07

Relaxed:
29
positions
C 1.69 2.23 2.00
P 0.59 0.79 2.31
C -0.91 1.71 2.85
C 0.11 0.38 0.57
C 1.31 -0.16 -0.20
C 0.93 -0.57 -1.62
C -0.21 -1.59 -1.62
C -0.59 -1.95 -3.03
F 0.47 -2.48 -3.70
F -1.57 -2.90 -3.04
C -1.41 -1.04 -0.87
C -1.03 -0.63 0.55
H 2.64 1.90 1.59
H 1.89 2.73 2.95
H 1.23 2.95 1.32
H -1.22 2.45 2.10
H -1.73 1.03 3.03
H -0.69 2.22 3.78
H -0.23 1.31 0.09
H 2.11 0.58 -0.24
H 1.70 -1.03 0.33
H 1.80 -0.98 -2.14
H 0.61 0.32 -2.18
H 0.13 -2.51 -1.15
H -0.96 -1.10 -3.61
H -1.80 -0.16 -1.40
H -2.21 -1.78 -0.85
H -0.73 -1.52 1.11
H -1.91 -0.23 1.06

# O=C(O)CC=C=Cc1ccncc1

Relaxed:
22
positions
O 0.88 2.81 0.86
C 0.50 3.22 -0.20
O -0.07 4.43 -0.37
C 0.57 2.47 -1.51
C 1.35 1.20 -1.38
C 0.79 0.02 -1.38
C 0.20 -1.15 -1.28
C -0.26 -1.71 0.00
C -0.11 -1.03 1.21
C -0.57 -1.63 2.37
N -1.16 -2.83 2.42
C -1.29 -3.47 1.26
C -0.87 -2.96 0.03
H -0.10 4.84 0.51
H -0.46 2.27 -1.82
H 1.00 3.14 -2.26
H 2.42 1.28 -1.25
H 0.04 -1.74 -2.17
H 0.35 -0.05 1.24
H -0.46 -1.12 3.32
H -1.77 -4.44 1.30
H -1.01 -3.54 -0.87

1.71 eV higher:
22
positions
O 0.90 2.78 0.92
C 0.46 3.25 -0.29
O -0.04 4.40 -0.33
C 0.57 2.52 -1.56
C 1.30 1.18 -1.43
C 0.79 0.02 -1.42
C 0.19 -1.14 -1.24
C -0.26 -1.71 -0.05
C -0.15 -1.00 1.16
C -0.53 -1.63 2.30
N -1.18 -2.89 2.43
C -1.24 -3.53 1.29
C -0.93 -2.99 0.08
H -0.09 4.85 0.51
H -0.48 2.28 -1.90
H 0.99 3.21 -2.30
H 2.46 1.31 -1.25
H 0.07 -1.76 -2.14
H 0.30 -0.03 1.25
H -0.51 -1.11 3.28
H -1.73 -4.48 1.26
H -1.08 -3.51 -0.87

# C=C[C@@H](CCO)S/C=C/S(C)(=O)=O

Relaxed:
27
positions
C 2.53 -1.32 0.70
C 2.19 -0.06 0.95
C 0.83 0.35 1.42
C 0.90 1.17 2.70
C -0.46 1.47 3.31
O -1.08 0.23 3.59
S 0.00 1.38 0.15
C -0.11 0.23 -1.14
C -0.70 0.47 -2.32
S -0.67 -0.77 -3.54
C -2.36 -1.30 -3.65
O 0.10 -1.88 -3.05
O -0.34 -0.16 -4.79
H 3.52 -1.57 0.36
H 1.82 -2.13 0.83
H 2.90 0.75 0.80
H 0.20 -0.53 1.59
H 1.48 0.61 3.43
H 1.42 2.11 2.52
H -1.07 2.06 2.62
H -0.32 2.05 4.23
H -1.96 0.40 3.93
H 0.37 -0.73 -0.98
H -1.18 1.40 -2.59
H -2.39 -2.05 -4.43
H -2.66 -1.72 -2.70
H -2.97 -0.45 -3.92

0.33 eV higher:
27
positions
C 2.53 -1.32 0.70
C 2.19 -0.06 0.95
C 0.83 0.35 1.42
C 0.90 1.17 2.70
C -0.46 1.47 3.31
O -1.08 0.23 3.59
S -0.01 1.29 0.04
C -0.11 0.23 -1.14
C -0.70 0.47 -2.32
S -0.67 -0.77 -3.54
C -2.36 -1.30 -3.65
O 0.10 -1.88 -3.05
O -0.34 -0.16 -4.79
H 3.52 -1.57 0.36
H 1.82 -2.13 0.83
H 2.90 0.75 0.80
H 0.20 -0.53 1.59
H 1.48 0.61 3.43
H 1.42 2.11 2.52
H -1.07 2.06 2.62
H -0.32 2.05 4.23
H -1.96 0.40 3.93
H 0.37 -0.73 -0.98
H -1.18 1.40 -2.59
H -2.39 -2.05 -4.43
H -2.66 -1.72 -2.70
H -2.97 -0.45 -3.92

# C=CC/C(O)=C\C(=C)C

Relaxed:
21
positions
C 1.61 0.82 -2.55
C 1.19 -0.37 -2.12
C 1.20 -0.80 -0.68
C -0.12 -1.32 -0.23
O -0.35 -2.56 -0.77
C -0.99 -0.74 0.61
C -0.86 0.59 1.23
C -0.46 1.68 0.56
C -1.26 0.66 2.68
H 1.99 1.56 -1.86
H 1.60 1.07 -3.60
H 0.82 -1.10 -2.83
H 1.92 -1.61 -0.56
H 1.51 0.03 -0.04
H -1.23 -2.85 -0.51
H -1.87 -1.31 0.90
H -0.36 2.63 1.07
H -0.23 1.64 -0.49
H -1.19 1.67 3.06
H -2.28 0.31 2.81
H -0.62 0.01 3.28

1.49 eV higher:
21
positions
C 1.58 0.90 -2.51
C 1.19 -0.26 -2.05
C 1.21 -0.73 -0.63
C -0.12 -1.29 -0.25
O -0.29 -2.60 -0.73
C -1.02 -0.74 0.65
C -0.79 0.61 1.27
C -0.39 1.69 0.56
C -1.28 0.75 2.59
H 2.00 1.59 -1.88
H 1.61 1.07 -3.58
H 0.82 -1.03 -2.87
H 1.87 -1.55 -0.56
H 1.46 0.01 -0.02
H -1.20 -2.89 -0.55
H -1.81 -1.33 0.93
H -0.35 2.62 1.09
H -0.25 1.63 -0.40
H -1.19 1.66 3.05
H -2.23 0.29 2.75
H -0.61 0.01 3.22

# C/N=C\SC

0.68 eV higher:
12
positions
C -0.62 -2.16 0.09
N -0.03 -1.44 -0.96
C 0.26 -0.27 -0.67
S -0.14 0.62 0.72
C 0.58 2.24 0.31
H -0.14 -2.20 1.07
H -1.75 -1.78 0.36
H -0.92 -3.14 -0.15
H 0.75 0.31 -1.41
H 0.03 2.62 -0.62
H 1.60 2.14 0.23
H 0.35 2.95 1.07

Relaxed:
12
positions
C -0.72 -2.18 0.13
N -0.02 -1.46 -0.92
C 0.25 -0.24 -0.70
S -0.16 0.66 0.76
C 0.54 2.25 0.30
H -0.13 -2.18 1.05
H -1.68 -1.71 0.35
H -0.89 -3.21 -0.18
H 0.77 0.34 -1.46
H 0.07 2.64 -0.60
H 1.62 2.18 0.15
H 0.34 2.93 1.12

# CP(C)CC(=C=O)B(O)O

Relaxed:
20
positions
C -1.25 0.12 -1.69
P -1.06 -0.72 -0.08
C -2.70 -0.40 0.66
C -0.06 0.55 0.82
C 1.38 0.58 0.34
C 1.90 1.72 -0.05
O 2.36 2.72 -0.41
B 2.34 -0.64 0.32
O 3.67 -0.41 0.12
O 1.91 -1.93 0.49
H -1.90 -0.46 -2.34
H -0.27 0.20 -2.18
H -1.66 1.12 -1.57
H -2.96 0.66 0.62
H -3.46 -0.97 0.13
H -2.70 -0.72 1.70
H -0.10 0.29 1.88
H -0.54 1.53 0.71
H 4.16 -1.23 0.07
H 0.95 -2.02 0.45

8.93 eV higher:
20
positions
C -1.23 0.10 -1.80
P -1.03 -0.78 -0.12
C -2.71 -0.47 0.58
C -0.11 0.63 0.84
C 1.39 0.63 0.19
C 1.86 1.66 -0.06
O 2.41 2.57 -0.45
B 2.44 -0.67 0.30
O 3.71 -0.47 0.13
O 1.76 -1.92 0.42
H -2.05 -0.41 -2.34
H -0.34 0.18 -2.06
H -1.74 1.26 -1.42
H -2.70 0.40 0.84
H -3.43 -0.97 0.06
H -2.68 -0.62 1.99
H 0.01 0.20 2.14
H -0.45 1.69 0.65
H 4.05 -1.15 0.07
H 0.92 -1.96 0.30

# O=C(O)CC[C@@H](Cl)[C@@H]1CO1

0.80 eV higher:
19
positions
O -1.06 -0.97 -1.94
C -1.05 0.15 -1.74
O -2.15 0.95 -2.12
C 0.03 1.00 -1.27
C 1.21 0.12 -0.79
C 0.89 -0.78 0.44
Cl 2.33 -1.68 0.98
C 0.46 0.05 1.63
C -0.46 -0.62 2.53
O -0.97 0.39 1.60
H -2.76 0.35 -2.56
H -0.28 1.61 -0.38
H 0.40 1.64 -2.05
H 1.61 -0.35 -1.65
H 2.05 0.70 -0.54
H 0.18 -1.49 0.16
H 1.14 0.83 2.01
H -0.60 -0.26 3.56
H -0.89 -1.60 2.35

Relaxed:
19
positions
O -1.07 -1.01 -1.97
C -1.07 0.18 -1.81
O -2.11 0.97 -2.13
C 0.07 0.99 -1.25
C 1.24 0.14 -0.77
C 0.89 -0.76 0.40
Cl 2.35 -1.69 0.87
C 0.43 -0.01 1.61
C -0.53 -0.59 2.53
O -0.94 0.40 1.58
H -2.79 0.38 -2.49
H -0.33 1.62 -0.45
H 0.40 1.67 -2.03
H 1.60 -0.49 -1.59
H 2.06 0.79 -0.48
H 0.14 -1.49 0.11
H 1.12 0.75 1.99
H -0.55 -0.27 3.56
H -0.90 -1.59 2.33

# O=C(F)CC(=O)S

Relaxed:
10
positions
O 0.42 -2.26 -1.27
C 0.15 -1.12 -1.23
F -0.70 -0.57 -2.11
C 0.66 -0.08 -0.27
C -0.44 0.36 0.68
O -1.47 -0.24 0.81
S -0.01 1.82 1.59
H 1.04 0.78 -0.82
H 1.48 -0.51 0.31
H -1.13 1.81 2.31

3.40 eV higher:
10
positions
O 0.31 -2.40 -1.10
C 0.32 -1.16 -1.23
F -0.55 -0.55 -2.06
C 0.58 -0.14 -0.17
C -0.46 0.52 0.67
O -1.63 -0.22 0.64
S -0.05 1.73 1.61
H 1.18 0.93 -0.93
H 1.52 -0.41 0.31
H -1.17 1.80 2.44